Geometry of O=S(=O)(N[C@]12CCCC[C@H]1SCS2)[C@H]1CCOC1, C11H19NO3S3, calculated (gas phase, Å, at the energy minimum):

37
O=S(=O)(N[C@]12CCCC[C@H]1SCS2)[C@H]1CCOC1
C -2.5250 0.5612 -3.0601
H 0.7896 0.2148 -2.1249
C 3.4744 -0.1989 3.1508
O 2.0661 1.6109 -0.5756
H 0.8871 -1.7785 2.2009
H -0.6504 0.4382 -4.1286
S -0.6575 -1.5747 -0.3897
C -2.1007 -1.7728 0.7005
C -3.1167 0.0657 -1.7470
H 4.3812 -0.5512 3.6338
N -0.1593 1.0431 0.3855
H 3.1642 0.7514 3.5941
O 2.4686 -1.1847 3.3421
H -3.1287 0.2063 -3.8954
H -1.0681 -1.0071 -3.2237
H -0.1514 1.6784 -2.0842
H 4.2138 -0.8646 1.2350
H -0.6732 1.0100 1.2601
H -3.1378 -1.0261 -1.7488
C 3.5902 -0.0699 1.6382
C 1.4371 -0.8691 2.4261
S -2.8646 -0.1597 1.0085
C -0.2288 0.5905 -2.0431
O 1.4884 2.1483 1.7820
H -2.4079 1.6392 -0.4508
C -0.7949 0.2464 -0.6604
H 0.7569 -0.1315 2.8655
H 3.9951 0.8875 1.3182
C -1.0869 0.0840 -3.1946
C 2.1339 -0.2890 1.1792
H -2.8058 -2.4502 0.2253
H -1.7939 -2.1801 1.6606
H -4.1432 0.4081 -1.6174
H 2.0630 -0.9524 0.3211
C -2.3020 0.5569 -0.5573
S 1.4399 1.2648 0.6594
H -2.5527 1.6546 -3.0855

Rotational constants (GHz): 0.597, 0.237, 0.206